Calculated enthalpies of homolysis of C=NOC(=O)C[SiH3] (gas phase, 298.15 K, from a machine-learned potential, ±1.8 kJ/mol)

bond	radicals formed	enthalpy of homolysis (kJ/mol)
N-O	C=[N] + [O]C(=O)C[SiH3]	205.3
C-O	C=N[O] + O=[C]C[SiH3]	298.7
C-Si	[CH2]C(=O)ON=C + [SiH3]	351.1
C-C	C=NO[C]=O + [CH2][SiH3]	376.9
Si-H	C=NOC(=O)C[SiH2] + [H] (hydrogen atom)	387.6
C-H	C=NOC(=O)[CH][SiH3] + [H] (hydrogen atom)	402.6
C-H	[CH]=NOC(=O)C[SiH3] + [H] (hydrogen atom)	437.8